## Deprotonation enthalpies (computed, isolated molecules, 298.15 K, ±0.5 kcal/mol)

### C#CCC(=C)C=CS

| ion formed | atom | deprotonation enthalpy (kcal/mol) |
| --- | --- | --- |
| C#CCC(=C)C=C[S-] | S | 336.8 |
| [C-]#CCC(=C)C=CS | C | 370.9 |

### C#CCC=CC(=C)CN

| ion formed | atom | deprotonation enthalpy (kcal/mol) |
| --- | --- | --- |
| [C-]#CCC=CC(=C)CN | C | 375.3 |
| C#CCC=CC(=C)C[NH-] | N | 389.7 |